Computed acidities (isolated molecules, 298.15 K, ±0.5 kcal/mol)

CC(C)(Br)CS(C)(=O)=O

ion formed: atom | deprotonation enthalpy (kcal/mol)
- [CH2-]S(=O)(=O)CC(C)(C)Br: C | 358.2

CC(C)(C#N)CC(=O)O

- CC(C)(C#N)CC(=O)[O-]: O | 333.5
- CC(C)(C#N)[CH-]C(=O)O: C | 354.8

CC(C)(C#N)CC=O

- CC(C)(C#N)[CH-]C=O: C | 349.4

CC(C)(C#N)CCN

- CC(C)(C#N)CC[NH-]: N | 384.4